**Electron affinities of radicals, computed (isolated molecules, 298.15 K, machine-learned potential, ±2 kJ/mol)**

radical,anion,electron affinity (kJ/mol)
[O]Cc1ccc(C(=O)O)nn1,O=C(O)c1ccc(C[O-])nn1,277.5
[O]C(=O)c1ccc(Cc2ccccc2)nn1,O=C([O-])c1ccc(Cc2ccccc2)nn1,367.6
[O]C(=O)c1ccc(CO)nn1,O=C([O-])c1ccc(CO)nn1,385.1
[O]C(=O)c1ccc(F)nn1,O=C([O-])c1ccc(F)nn1,386.7
[O]C(=O)c1ccc(Cl)nn1,O=C([O-])c1ccc(Cl)nn1,390.3